Electron affinities of radicals (computed, isolated molecules, 298.15 K, ±0.5 kcal/mol)

{"radical": "[CH2]C(=O)NN1C=CCC1", "anion": "[CH2-]C(=O)NN1C=CCC1", "electron_affinity_kcal_per_mol": 40.5}
{"radical": "CC(=O)[N]N1C=CCC1", "anion": "CC(=O)[N-]N1C=CCC1", "electron_affinity_kcal_per_mol": 40.7}